Conformers, calculated (gas phase, atoms numbered as in the SMILES, hydrogens last, machine-learned potential, ±0.004 eV):

CC(C)(C)[C@@H]1CCC[C@H](CN)N1:

conformer: shape | ΔE (eV)
- 1: C1-C2-C5-C6 -178°; C8-C9-C10-N11 178°; C9-C10-N11-H32 -76°; C2 on C5 equatorial; C10 on C9 equatorial | 0.000
- 2: C1-C2-C5-C6 59°; C8-C9-C10-N11 -174°; C9-C10-N11-H32 -151°; C2 on C5 equatorial; C10 on C9 equatorial | 0.044
- 3: C1-C2-C5-C6 -63°; C8-C9-C10-N11 -61°; C9-C10-N11-H32 71°; C2 on C5 equatorial; C10 on C9 equatorial | 0.060
- 4: C1-C2-C5-C6 59°; C8-C9-C10-N11 179°; C9-C10-N11-H32 68°; C2 on C5 equatorial; C10 on C9 equatorial | 0.062
- 5: C1-C2-C5-C6 61°; C8-C9-C10-N11 65°; C9-C10-N11-H32 56°; C2 on C5 equatorial; C10 on C9 equatorial | 0.085

CC(C)(C)[C@@H]1CCC[C@@H](Cc2ccccc2)N1:

- 1: C1-C2-C5-C6 56°; C8-C9-C10-C11 176°; C9-C10-C11-C12 -113°; C2 on C5 equatorial; C10 on C9 axial | 0.000
- 2: C1-C2-C5-C6 -177°; C8-C9-C10-C11 -178°; C9-C10-C11-C12 73°; C2 on C5 equatorial; C10 on C9 axial | 0.002
- 3: C1-C2-C5-C6 -60°; C8-C9-C10-C11 -64°; C9-C10-C11-C12 106°; C2 on C5 equatorial; C10 on C9 axial | 0.062
- 4: C1-C2-C5-C6 -51°; C8-C9-C10-C11 -175°; C9-C10-C11-C12 77°; C2 on C5 equatorial; C10 on C9 axial | 0.093
- 5: C1-C2-C5-C6 69°; C8-C9-C10-C11 -166°; C9-C10-C11-C12 93°; C2 on C5 equatorial; C10 on C9 axial | 0.099

CC(C)(C)[C@@H]1CCC[C@H](Cl)N1:

- 1: C1-C2-C5-C6 63°; C2 on C5 equatorial; Cl10 on C9 equatorial | 0.000
- 2: C1-C2-C5-C6 69°; C2 on C5 equatorial; Cl10 on C9 equatorial | 0.039
- 3: C1-C2-C5-C6 -54° | 0.221
- 4: C1-C2-C5-C6 174° | 0.256